Calculated positions (Å), relaxed molecules. Atoms in the order of the SMILES, hydrogens last

O=C(O)C[C@H]1CC[C@@H](Br)C1

O1: at (0.84, -0.38, -2.81)
C2: at (1.42, -0.95, -1.91)
O3: at (2.61, -1.55, -2.09)
C4: at (0.93, -1.08, -0.50)
C5: at (-0.40, -0.39, -0.26)
C6: at (-0.94, -0.68, 1.16)
C7: at (-1.53, 0.65, 1.64)
C8: at (-0.60, 1.68, 1.03)
Br9: at (1.07, 1.76, 2.08)
C10: at (-0.32, 1.15, -0.37)
H11: at (2.85, -1.42, -3.01)
H12: at (1.70, -0.68, 0.17)
H13: at (0.87, -2.15, -0.28)
H14: at (-1.11, -0.75, -1.01)
H15: at (-1.68, -1.49, 1.16)
H16: at (-0.13, -0.97, 1.82)
H17: at (-2.52, 0.81, 1.20)
H18: at (-1.62, 0.72, 2.72)
H19: at (-0.97, 2.70, 1.06)
H20: at (-1.11, 1.52, -1.03)
H21: at (0.62, 1.51, -0.77)

Bonds of each atom but hydrogen, with their lengths:
O1: C2 1.21
C2: O1 1.21, O3 1.34, C4 1.50
O3: C2 1.34, H11 0.96
C4: C2 1.50, C5 1.52, H12 1.10, H13 1.09
C5: C4 1.52, C6 1.55, C10 1.55, H14 1.09
C6: C5 1.55, C7 1.53, H15 1.10, H16 1.08
C7: C6 1.53, C8 1.52, H17 1.10, H18 1.09
C8: C7 1.52, Br9 1.97, C10 1.52, H19 1.09
Br9: C8 1.97
C10: C5 1.55, C8 1.52, H20 1.09, H21 1.08

C8 [C@@H]: H19, Br9, C10 clockwise seen from C7

CO[C@H](O)/C=C/c1ccc(C#N)cc1

C1: at (-1.68, -3.81, 1.76)
O2: at (-1.02, -2.63, 1.32)
C3: at (-0.62, -2.71, -0.01)
O4: at (0.40, -3.67, -0.21)
C5: at (-0.17, -1.36, -0.48)
C6: at (-0.20, -0.26, 0.27)
C7: at (0.24, 1.07, -0.14)
C8: at (0.96, 1.31, -1.32)
C9: at (1.34, 2.59, -1.68)
C10: at (1.01, 3.67, -0.85)
C11: at (1.40, 5.00, -1.22)
N12: at (1.72, 6.07, -1.52)
C13: at (0.31, 3.45, 0.34)
C14: at (-0.06, 2.16, 0.68)
H15: at (-2.59, -3.97, 1.19)
H16: at (-1.03, -4.68, 1.66)
H17: at (-1.92, -3.66, 2.80)
H18: at (-1.45, -3.08, -0.63)
H19: at (1.18, -3.34, 0.24)
H20: at (0.20, -1.35, -1.50)
H21: at (-0.61, -0.34, 1.27)
H22: at (1.23, 0.49, -1.96)
H23: at (1.89, 2.77, -2.59)
H24: at (0.07, 4.29, 0.97)
H25: at (-0.61, 1.99, 1.60)

Bonds of each atom but hydrogen, with their lengths:
C1: O2 1.42, H15 1.09, H16 1.09, H17 1.08
O2: C1 1.42, C3 1.39
C3: O2 1.39, O4 1.41, C5 1.50, H18 1.10
O4: C3 1.41, H19 0.96
C5: C3 1.50, C6 1.33, H20 1.09
C6: C5 1.33, C7 1.46, H21 1.08
C7: C6 1.46, C8 1.40, C14 1.40
C8: C7 1.40, C9 1.38, H22 1.07
C9: C8 1.38, C10 1.40, H23 1.08
C10: C9 1.40, C11 1.43, C13 1.40
C11: C10 1.43, N12 1.16
N12: C11 1.16
C13: C10 1.40, C14 1.38, H24 1.08
C14: C7 1.40, C13 1.38, H25 1.09

C3 [C@H]: H18, O4, C5 anticlockwise seen from O2
C5=C6 E: C3 and C7 on opposite sides